Conformers of CC(=O)COC(=O)NCCc1ccccc1, computed (gas phase, atoms numbered as in the SMILES, hydrogens last, machine-learned potential, ±0.4 kJ/mol)

conformer: shape | ΔE (kJ/mol)
1: C1-C2-C4-O5 -172°; C2-C4-O5-C6 71°; C4-O5-C6-O7 9°; O5-C6-N8-C9 167°; C6-N8-C9-C10 -76° | 0.00
2: C1-C2-C4-O5 -172°; C2-C4-O5-C6 71°; C4-O5-C6-O7 10°; O5-C6-N8-C9 -171°; C6-N8-C9-C10 79° | 8.54
3: C1-C2-C4-O5 171°; C2-C4-O5-C6 -70°; C4-O5-C6-O7 -10°; O5-C6-N8-C9 -170°; C6-N8-C9-C10 77° | 8.71
4: C1-C2-C4-O5 172°; C2-C4-O5-C6 -72°; C4-O5-C6-O7 -8°; O5-C6-N8-C9 -179°; C6-N8-C9-C10 -79° | 10.92